**Geometry, computed (isolated molecules, Å, at the energy minimum)**

17
C5H8O3S
C 2.54 -0.49 1.29
C -2.73 0.27 -0.67
O 0.41 0.56 1.14
H -0.46 0.32 -2.59
H 3.44 -0.19 0.76
S 1.32 -0.28 -1.18
O -1.30 -1.63 -0.57
C -0.33 0.35 -1.51
O 2.57 0.00 2.60
H 2.49 -1.58 1.28
H 1.68 0.34 2.79
H -2.59 0.98 0.15
H -3.53 -0.42 -0.43
C 1.32 0.02 0.55
C -1.44 -0.47 -0.87
H -0.39 1.39 -1.19
H -2.99 0.85 -1.56

Structure: CC(=O)CSC(=O)CO

24
C7H13O2PS
H -2.52 -2.22 0.47
H 2.34 2.52 0.57
C -3.26 0.71 0.37
C 0.30 -0.65 -1.20
H 2.16 -1.70 -1.44
H -4.18 0.11 0.38
H 1.96 -0.24 -2.44
C 1.84 1.87 -0.15
H 2.65 -1.48 1.39
O -1.24 0.18 1.51
H 0.81 1.71 0.16
H -3.14 1.10 -0.64
H 1.85 2.37 -1.12
H -2.46 -1.34 -1.06
S -0.31 -2.05 -0.29
C 2.32 -0.44 1.36
H 1.25 -0.39 1.56
H 2.86 0.10 2.14
H -3.34 1.53 1.08
C 1.77 -0.68 -1.46
C -1.98 -1.45 -0.09
C -2.07 -0.14 0.69
O -0.43 0.26 -1.54
P 2.80 0.31 -0.25

Structure: CC(=O)CSC(=O)CP(C)C